**Bonds broken and formed, computed (isolated molecules, 298.15 K, bond dissociation enthalpies in kJ/mol, ±2 kJ/mol)**

CCOc1[nH]cnc1S(C)(=O)=O + N -> CN + COc1[nH]cnc1S(C)(=O)=O
Broken: C-C in CCOc1[nH]cnc1S(C)(=O)=O 384, N-H in N 449
Formed: C-N in CN 352, C-H in COc1[nH]cnc1S(C)(=O)=O 419
ΔH = 833 - 771 = 62 kJ/mol